Computed effects of one substituent (isolated molecules, 298.15 K, ±0.6 kcal/mol):

**Bond dissociation enthalpy**

| substituent | molecule | product | bond dissociation enthalpy (kcal/mol) |
| --- | --- | --- | --- |
| isopropyl | CC(C)c1cccc(C(=O)OCC#N)c1 | CC(C)c1cccc(C([O])=O)c1 + [CH2]C#N | 76.5 |
| methoxy | COc1cccc(C(=O)OCC#N)c1 | COc1cccc(C([O])=O)c1 + [CH2]C#N | 76.6 |
| acetoxy | CC(=O)Oc1cccc(C(=O)OCC#N)c1 | CC(=O)Oc1cccc(C([O])=O)c1 + [CH2]C#N | 76.8 |
| methoxycarbonyl | COC(=O)c1cccc(C(=O)OCC#N)c1 | COC(=O)c1cccc(C([O])=O)c1 + [CH2]C#N | 76.8 |
| carboxy | N#CCOC(=O)c1cccc(C(=O)O)c1 | [CH2]C#N + [O]C(=O)c1cccc(C(=O)O)c1 | 76.8 |
| carbamoyl | N#CCOC(=O)c1cccc(C(N)=O)c1 | [CH2]C#N + NC(=O)c1cccc(C([O])=O)c1 | 76.9 |
| cyano | N#CCOC(=O)c1cccc(C#N)c1 | [CH2]C#N + N#Cc1cccc(C([O])=O)c1 | 77.1 |
| nitro | N#CCOC(=O)c1cccc([N+](=O)[O-])c1 | [CH2]C#N + [O]C(=O)c1cccc([N+](=O)[O-])c1 | 77.2 |

| substituent | molecule | product | bond dissociation enthalpy (kcal/mol) |
| --- | --- | --- | --- |
| cyclopropyl | c1cc(CCC2CC2)cc(C2CC2)c1 | [c]1cccc(C2CC2)c1 + [CH2]CC1CC1 | 102.9 |
| aminomethyl | NCc1cccc(CCC2CC2)c1 | NCc1c[c]ccc1 + [CH2]CC1CC1 | 103.0 |
| hydroxymethyl | OCc1cccc(CCC2CC2)c1 | OCc1c[c]ccc1 + [CH2]CC1CC1 | 103.1 |
| phenyl | c1ccc(-c2cccc(CCC3CC3)c2)cc1 | [c]1cccc(-c2ccccc2)c1 + [CH2]CC1CC1 | 103.2 |
| vinyl | C=Cc1cccc(CCC2CC2)c1 | C=Cc1c[c]ccc1 + [CH2]CC1CC1 | 103.2 |
| acetamido | CC(=O)Nc1cccc(CCC2CC2)c1 | CC(=O)Nc1c[c]ccc1 + [CH2]CC1CC1 | 103.4 |
| acetyl | CC(=O)c1cccc(CCC2CC2)c1 | CC(=O)c1c[c]ccc1 + [CH2]CC1CC1 | 103.4 |
| formyl | O=Cc1cccc(CCC2CC2)c1 | O=Cc1c[c]ccc1 + [CH2]CC1CC1 | 103.6 |

**Hydrolysis of the C(=O)-N bond with O**

| substituent | molecule | product | reaction enthalpy (kcal/mol) |
| --- | --- | --- | --- |
| chloro | CC(C)(C)C(Cl)NC(=O)c1ccccc1 | CC(C)(C)C(N)Cl + O=C(O)c1ccccc1 | 1.7 |
| bromo | CC(C)(C)C(Br)NC(=O)c1ccccc1 | CC(C)(C)C(N)Br + O=C(O)c1ccccc1 | 1.7 |
| cyano | CC(C)(C)C(C#N)NC(=O)c1ccccc1 | CC(C)(C)C(N)C#N + O=C(O)c1ccccc1 | 3.9 |
| carboxy | CC(C)(C)C(NC(=O)c1ccccc1)C(=O)O | CC(C)(C)C(N)C(=O)O + O=C(O)c1ccccc1 | 5.5 |
| amino | CC(C)(C)C(N)NC(=O)c1ccccc1 | CC(C)(C)C(N)N + O=C(O)c1ccccc1 | 5.9 |
| formyl | CC(C)(C)C(C=O)NC(=O)c1ccccc1 | CC(C)(C)C(N)C=O + O=C(O)c1ccccc1 | 6.4 |
| H | CC(C)(C)CNC(=O)c1ccccc1 | CC(C)(C)CN + O=C(O)c1ccccc1 | 6.5 |
| isopropyl | CC(C)C(NC(=O)c1ccccc1)C(C)(C)C | CC(C)C(N)C(C)(C)C + O=C(O)c1ccccc1 | 7.1 |